Isomers of C15H23N5O2S (computed, isolated molecules, 298.15 K, ±1.4 kJ/mol):

{"isomer": "C[C@H]([C@H](/C=N/O)C(N)=O)[C@H]1CNCC[C@@]1(S)Cc1cccnn1", "enthalpy_above_the_lowest_of_these_kj_per_mol": 9}
{"isomer": "C[C@H]([C@H](/C=N/O)C(N)=O)[C@H]1CNCC[C@]1(S)Cc1cccnn1", "enthalpy_above_the_lowest_of_these_kj_per_mol": 6}
{"isomer": "C[C@H]([C@@H](/C=N/O)C(N)=O)[C@H]1CNCC[C@]1(S)Cc1cccnn1", "enthalpy_above_the_lowest_of_these_kj_per_mol": 0}